Calculated enthalpies of isomers of C10H14N2O4S (gas phase, 298.15 K, from a machine-learned potential, ±3 kJ/mol)

isomer: relative enthalpy (kJ/mol)
- CC(=O)OCNS(=O)(=O)c1cccc(CN)c1: 0
- CC(=O)Nc1cccc(S(=O)(=O)NCCO)c1: 1
- CN(C)CNS(=O)(=O)c1cccc(C(=O)O)c1: 23
- CN(C)c1cccc(S(=O)(=O)NCC(=O)O)c1: 24
- COC(=O)CNS(=O)(=O)c1cccc(CN)c1: 32
- CC(=O)Oc1cc(N(C)C)cc(S(C)(=O)=O)n1: 43